Computed positions (Å) and forces (kJ/mol/Å, ±0.9), distorted molecules. Atoms in the order of the SMILES, hydrogens last

**CS(=O)(=O)[C@@H]1COC(=O)[C@@H]1Cc1ccccc1**

Energy above the relaxed shape: 135.1 kJ/mol

atom x y z Fx Fy Fz
C1 -0.222 -3.278 0.810 1.3 0.2 1.4
S2 0.857 -1.995 1.367 0.8 -0.9 6.5
O3 1.820 -1.744 0.336 1.5 0.2 -2.3
O4 1.302 -2.330 2.689 -1.8 0.3 -3.7
C5 -0.168 -0.526 1.548 -2.3 -0.1 -1.9
C6 -1.234 -0.735 2.621 0.4 -0.8 2.7
O7 -2.381 -1.251 1.922 2.2 1.5 -0.6
C8 -2.299 -0.945 0.601 -3.3 -1.6 -1.0
O9 -3.123 -1.292 -0.191 1.7 1.2 0.6
C10 -1.042 -0.127 0.355 0.9 2.5 1.9
C11 -0.519 -0.167 -1.078 8.2 -11.3 1.2
C12 0.304 1.055 -1.403 -33.7 -87.3 21.7
C13 1.696 1.032 -1.342 5.2 -1.2 1.4
C14 2.430 2.184 -1.615 93.0 -27.8 10.4
C15 1.782 3.367 -1.950 464.2 -137.0 56.1
C16 0.495 3.214 -1.960 -548.2 962.9 -280.3
C17 -0.339 2.246 -1.743 -128.5 -447.9 114.7
H18 0.417 -4.154 0.722 -0.3 0.2 -0.1
H19 -0.639 -3.018 -0.159 -0.7 -0.1 -1.4
H20 -1.003 -3.446 1.545 -0.7 -0.2 0.3
H21 0.567 0.230 1.825 0.9 0.8 0.1
H22 -1.499 0.214 3.087 -0.2 -0.8 -0.8
H23 -0.948 -1.452 3.384 -0.4 1.0 -1.2
H24 -1.352 0.907 0.561 0.1 -1.7 0.4
H25 0.066 -1.068 -1.254 -2.6 -1.0 0.7
H26 -1.395 -0.207 -1.726 0.4 0.4 -0.7
H27 2.201 0.115 -1.075 -1.0 1.8 -0.6
H28 3.509 2.153 -1.567 6.4 -11.0 3.0
H29 2.355 4.258 -2.164 -39.5 4.9 -2.6
H30 -0.119 4.309 -2.283 157.9 -281.4 83.6
H31 -1.420 2.270 -1.807 17.7 34.6 -9.0

Bond to hydrogen, length, relaxed length, force on H away from its neighbour:
C1–H18 1.088 1.088 -0.3
C1–H19 1.086 1.086 1.5
C1–H20 1.086 1.086 0.7
C5–H21 1.090 1.090 1.2
C6–H22 1.090 1.090 -1.0
C6–H23 1.085 1.085 -1.6
C10–H24 1.099 1.099 -1.6
C11–H25 1.089 1.089 -0.7
C11–H26 1.090 1.090 0.1
C13–H27 1.080 1.080 -2.1
C14–H28 1.081 1.081 6.8
C15–H29 1.081 1.081 -16.4
C16–H30 1.296 1.080 -333.3
C17–H31 1.083 1.083 -16.4

**N#C/C=N/C(=O)CF**

Energy above the relaxed shape: 319.4 kJ/mol

atom x y z Fx Fy Fz
N1 2.324 -1.891 -3.012 -820.8 566.7 691.8
C2 1.310 -1.187 -2.152 804.7 -555.0 -678.1
C3 0.287 -0.546 -1.364 12.1 -27.0 -36.8
N4 0.612 0.183 -0.378 6.9 19.3 28.0
C5 -0.422 0.844 0.317 3.0 -0.1 -2.4
O6 -1.105 1.700 -0.181 -0.5 -1.7 0.2
C7 -0.515 0.488 1.783 1.5 2.7 2.9
F8 -0.040 -0.780 2.016 -0.1 -1.0 -0.4
H9 -0.742 -0.724 -1.671 -4.7 -3.0 -3.6
H10 0.081 1.201 2.355 -0.8 -1.5 -1.6
H11 -1.555 0.549 2.090 -1.3 0.4 0.0

Bond to hydrogen, length, relaxed length, force on H away from its neighbour:
C3–H9 1.088 1.088 5.9
C7–H10 1.091 1.091 -2.3
C7–H11 1.086 1.086 1.3

**Nc1ccc([C@@H]2CN2C(=O)O)cc1**

Energy above the relaxed shape: 193.7 kJ/mol

atom x y z Fx Fy Fz
N1 -0.971 0.996 3.899 -7.5 429.2 629.5
C2 -0.731 0.740 2.609 -94.2 23.5 23.2
C3 0.513 0.486 2.209 299.6 -58.7 -271.7
C4 0.747 0.094 0.867 214.7 10.5 69.2
C5 -0.271 -0.094 -0.019 -206.7 -127.0 -185.1
C6 -0.099 -0.637 -1.495 101.7 -7.9 698.9
C7 0.669 -1.886 -1.667 47.3 62.0 -127.0
N8 1.161 -0.515 -1.963 324.1 -67.1 -68.3
C9 1.414 -0.160 -3.244 48.7 -80.1 -339.3
O10 1.864 -0.873 -4.152 -46.3 105.8 192.0
O11 1.049 1.117 -3.494 -104.2 -86.2 453.5
C12 -1.597 0.039 0.434 218.9 208.4 339.2
C13 -1.783 0.569 1.781 -159.1 -192.0 -372.0
H14 -1.845 1.572 4.185 164.5 -159.8 -127.1
H15 -0.187 1.585 4.468 -196.6 -210.7 -207.5
H16 1.358 0.640 2.858 9.3 -6.4 18.3
H17 1.801 -0.067 0.504 -113.5 22.4 48.5
H18 -0.852 -0.370 -2.047 -401.0 95.4 -318.2
H19 0.552 -2.488 -2.544 -35.6 -10.2 -36.7
H20 1.172 -2.383 -0.879 12.7 -3.0 86.8
H21 1.268 1.345 -4.333 107.4 65.6 -383.2
H22 -2.398 -0.036 -0.206 -165.7 -41.9 -119.0
H23 -2.782 0.622 2.181 -18.6 28.2 -4.3

Bond to hydrogen, length, relaxed length, force on H away from its neighbour:
N1–H14 1.085 1.005 -250.8
N1–H15 1.134 1.004 -349.6
C3–H16 1.077 1.081 17.4
C4–H17 1.126 1.081 -125.0
C6–H18 0.971 1.085 518.1
C7–H19 1.070 1.081 39.7
C7–H20 1.059 1.081 72.0
O11–H21 0.897 0.962 401.5
C12–H22 1.028 1.083 206.2
C13–H23 1.077 1.083 17.0